# Calculated conformers (isolated molecules, atoms numbered as in the SMILES, hydrogens last, from a machine-learned potential, ±0.4 kJ/mol)

## C=CCNC(=O)CNC(C)=O

conformer: shape, relative energy (kJ/mol)
1: C1-C2-C3-N4 1°; C2-C3-N4-C5 -129°; C3-N4-C5-O6 -4°; N4-C5-C7-N8 -76°; C5-C7-N8-C9 82°; hydrogen bond N4-H···O11 2.10 Å, 0.0
2: C1-C2-C3-N4 -120°; C2-C3-N4-C5 -86°; C3-N4-C5-O6 -7°; N4-C5-C7-N8 -72°; C5-C7-N8-C9 83°; hydrogen bond N4-H···O11 2.03 Å, 0.2
3: C1-C2-C3-N4 115°; C2-C3-N4-C5 -86°; C3-N4-C5-O6 -1°; N4-C5-C7-N8 66°; C5-C7-N8-C9 -83°; hydrogen bond N4-H···O11 2.01 Å, 3.8
4: C1-C2-C3-N4 120°; C2-C3-N4-C5 120°; C3-N4-C5-O6 2°; N4-C5-C7-N8 180°; C5-C7-N8-C9 -179°, 4.4
5: C1-C2-C3-N4 -121°; C2-C3-N4-C5 -98°; C3-N4-C5-O6 -5°; N4-C5-C7-N8 -179°; C5-C7-N8-C9 179°, 4.5

## COC(=O)[C@H]1NC(=O)[C@H]1C(C)C

1: C1-O2-C3-O4 -3°; O2-C3-C5-N6 158°; C7-C9-C10-C11 -64°, 0.0
2: C1-O2-C3-O4 2°; O2-C3-C5-N6 -18°; C7-C9-C10-C11 175°, 1.6
3: C1-O2-C3-O4 -1°; O2-C3-C5-N6 -171°; C7-C9-C10-C11 40°, 2.6
4: C1-O2-C3-O4 2°; O2-C3-C5-N6 13°; C7-C9-C10-C11 38°, 4.5
5: C1-O2-C3-O4 -2°; O2-C3-C5-N6 179°; C7-C9-C10-C11 -178°, 6.9

## COC(=O)[C@H]1NC(=O)[C@@H]1C(C)C

1: C1-O2-C3-O4 0°; O2-C3-C5-N6 -180°; C7-C9-C10-C11 68°, 0.0
2: C1-O2-C3-O4 -1°; O2-C3-C5-N6 179°; C7-C9-C10-C11 -46°, 1.6
3: C1-O2-C3-O4 -1°; O2-C3-C5-N6 -178°; C7-C9-C10-C11 -44°, 2.0
4: C1-O2-C3-O4 1°; O2-C3-C5-N6 -17°; C7-C9-C10-C11 68°, 2.9
5: C1-O2-C3-O4 1°; O2-C3-C5-N6 -16°; C7-C9-C10-C11 -46°, 4.6

## C=C(CO/C=C/S(C)(=O)=O)C1CC1

1: C1-C2-C3-O4 122°; C2-C3-O4-C5 177°; C3-O4-C5-C6 1°; C5-C6-S7-C8 -110°; C1-C2-C11-C12 21°, 0.0
2: C1-C2-C3-O4 137°; C2-C3-O4-C5 -74°; C3-O4-C5-C6 1°; C5-C6-S7-C8 -111°; C1-C2-C11-C12 21°, 0.5
3: C1-C2-C3-O4 -3°; C2-C3-O4-C5 179°; C3-O4-C5-C6 -1°; C5-C6-S7-C8 109°; C1-C2-C11-C12 -25°, 0.9
4: C1-C2-C3-O4 -5°; C2-C3-O4-C5 -81°; C3-O4-C5-C6 4°; C5-C6-S7-C8 -109°; C1-C2-C11-C12 21°, 1.0
5: C1-C2-C3-O4 -119°; C2-C3-O4-C5 -178°; C3-O4-C5-C6 0°; C5-C6-S7-C8 -109°; C1-C2-C11-C12 89°, 2.0

## C=C(CO/C=C\S(C)(=O)=O)C1CC1

1: C1-C2-C3-O4 -125°; C2-C3-O4-C5 68°; C3-O4-C5-C6 -157°; C5-C6-S7-C8 -64°; C1-C2-C11-C12 -22°, 0.0
2: C1-C2-C3-O4 -7°; C2-C3-O4-C5 -81°; C3-O4-C5-C6 161°; C5-C6-S7-C8 62°; C1-C2-C11-C12 94°, 3.1
3: C1-C2-C3-O4 114°; C2-C3-O4-C5 93°; C3-O4-C5-C6 -166°; C5-C6-S7-C8 -63°; C1-C2-C11-C12 -24°, 4.2
4: C1-C2-C3-O4 133°; C2-C3-O4-C5 99°; C3-O4-C5-C6 -158°; C5-C6-S7-C8 -63°; C1-C2-C11-C12 31°, 4.6
5: C1-C2-C3-O4 -124°; C2-C3-O4-C5 -96°; C3-O4-C5-C6 173°; C5-C6-S7-C8 -61°; C1-C2-C11-C12 -28°, 9.9

## CC(C)c1ccc2ccc(C(=O)O)nc2c1

1: C1-C2-C4-C5 -62°; C9-C10-C11-O12 0°; C10-C11-O13-H28 0°; hydrogen bond O13-H···N14 1.97 Å, 0.0
2: C1-C2-C4-C5 -75°; C9-C10-C11-O12 0°; C10-C11-O13-H28 0°; hydrogen bond O13-H···N14 1.97 Å, 0.9
3: C1-C2-C4-C5 -118°; C9-C10-C11-O12 0°; C10-C11-O13-H28 0°; hydrogen bond O13-H···N14 1.97 Å, 2.0
4: C1-C2-C4-C5 -62°; C9-C10-C11-O12 1°; C10-C11-O13-H28 -180°, 16.7